Distorted molecules, calculated positions (Å), displacements from the relaxed shape (Å), forces (kJ/mol/Å, ±0.9) and work on the way back, half of force times distance (kJ/mol). Atoms in the order of the SMILES, hydrogens last

# Nc1cccc(-c2cccs2)c1

atom x y z dx dy dz Fx Fy Fz work
N1 1.439 -0.680 3.062 0.013 -0.047 -0.070 -437.8 525.2 711.8 40.1
C2 0.429 -0.239 2.325 -0.002 -0.033 0.075 -174.9 157.7 -403.4 17.6
C3 -0.751 0.435 2.735 -0.019 0.038 0.000 326.1 -189.7 340.7 6.7
C4 -1.638 0.921 1.870 0.055 0.060 0.021 -284.6 82.4 -221.8 7.7
C5 -1.524 0.769 0.487 -0.010 0.024 0.011 115.3 -17.3 -59.6 1.1
C6 -0.296 0.162 0.045 0.057 0.014 0.065 -306.9 57.7 -320.9 18.8
C7 -0.119 -0.059 -1.496 0.008 -0.074 -0.033 -221.2 118.8 408.1 12.0
C8 0.990 0.037 -2.171 -0.077 0.038 -0.030 754.6 -56.6 68.5 31.2
C9 0.975 -0.200 -3.547 0.066 -0.060 -0.003 -372.2 74.4 54.3 14.6
C10 -0.354 -0.215 -3.921 0.048 0.014 -0.006 -82.3 -42.7 -205.3 1.7
S11 -1.415 -0.104 -2.584 0.030 0.047 -0.023 -75.5 -44.1 -43.6 1.7
C12 0.604 -0.316 0.924 -0.005 0.012 0.051 247.9 -124.1 -26.0 2.0
H13 1.080 -0.816 4.044 -0.006 0.061 -0.003 123.9 -3.4 -129.9 0.3
H14 1.928 -1.348 2.755 -0.096 0.006 -0.008 439.5 -605.8 -284.3 21.8
H15 -0.833 0.454 3.845 0.045 -0.045 0.043 -50.8 40.3 -86.6 3.9
H16 -2.575 1.363 2.193 0.013 0.034 -0.041 22.4 7.5 38.1 0.5
H17 -2.303 1.127 -0.240 -0.046 -0.006 -0.034 96.8 -37.6 96.0 3.7
H18 2.091 0.132 -1.671 0.070 0.018 -0.024 -279.4 -11.3 -81.5 8.9
H19 1.741 -0.148 -4.215 0.012 0.017 0.031 199.4 -6.4 -139.6 1.0
H20 -0.841 -0.315 -4.949 -0.033 0.025 -0.043 96.3 14.0 157.4 4.8
H21 1.535 -0.787 0.424 0.039 0.029 -0.068 -136.5 61.2 127.5 6.1

Sum of the work: 206.1 kJ/mol. Energy above the relaxed shape: 202.6 kJ/mol

# C/C=N/CF

atom x y z dx dy dz Fx Fy Fz work
C1 -1.776 -0.573 -0.167 -0.017 0.000 0.023 -13.1 -65.9 -122.9 1.3
C2 -0.342 -0.398 0.047 -0.042 -0.012 -0.009 348.0 192.2 15.0 8.5
N3 0.297 0.744 -0.205 0.031 0.017 -0.040 -258.9 -235.7 85.1 7.7
C4 1.660 0.898 0.104 0.000 0.031 0.023 4.9 -263.8 -140.7 5.7
F5 2.284 -0.310 0.535 -0.002 -0.029 -0.018 -20.8 63.3 30.5 1.2
H6 -2.222 0.311 -0.563 -0.022 -0.035 0.001 -24.9 65.8 -14.9 0.9
H7 -1.925 -1.373 -0.917 -0.008 0.000 -0.004 -1.2 20.8 38.9 0.1
H8 -2.288 -0.869 0.725 -0.028 0.000 -0.006 -19.2 -20.7 58.4 -0.1
H9 0.274 -1.263 0.431 0.013 -0.021 -0.001 -79.3 82.6 -30.7 1.4
H10 2.168 1.088 -0.822 0.013 -0.054 0.027 34.0 62.4 -28.9 1.9
H11 1.790 1.634 0.834 -0.019 -0.010 0.005 30.5 99.1 110.1 0.5

Sum of the work: 29.0 kJ/mol. Energy above the relaxed shape: 29.7 kJ/mol

# COC/C(C)=C/CF

atom x y z dx dy dz Fx Fy Fz work
C1 -0.387 -0.302 2.473 0.000 0.000 0.000 -0.2 -2.6 -1.6 0.0
O2 -0.016 -1.441 1.728 0.000 0.000 0.000 -2.5 2.0 -1.8 0.0
C3 -0.527 -1.403 0.408 0.000 0.000 0.000 -87.2 -1.5 10.4 0.0
C4 0.098 -0.322 -0.436 0.000 0.000 0.000 -203.5 -102.0 97.8 0.0
C5 1.506 -0.539 -0.395 -0.085 -0.150 0.130 308.5 522.7 -437.4 80.7
C6 -0.685 0.590 -1.022 0.000 0.000 0.000 34.6 10.0 -10.4 0.0
C7 -0.254 1.705 -1.908 0.000 0.000 0.000 2.7 2.7 -3.2 0.0
F8 -0.986 1.658 -3.093 0.000 0.000 0.000 -0.7 -1.2 1.9 0.0
H9 0.067 0.610 2.075 0.000 0.000 0.000 -0.2 1.2 -0.1 0.0
H10 -1.474 -0.174 2.477 0.000 0.000 0.000 -0.1 0.1 0.0 0.0
H11 -0.042 -0.461 3.490 0.000 0.000 0.000 1.0 0.2 0.7 0.0
H12 -1.615 -1.281 0.428 0.000 0.000 0.000 -7.0 -8.4 7.8 0.0
H13 -0.293 -2.379 -0.017 0.000 0.000 0.000 0.6 -0.9 -2.5 0.0
H14 2.016 0.366 -1.180 0.000 0.000 0.000 -111.2 -219.2 188.6 0.0
H15 1.898 -1.372 -0.884 0.000 0.000 0.000 18.9 -179.8 -23.3 0.0
H16 2.028 -0.270 0.467 0.000 0.000 0.000 39.4 -14.6 167.4 0.0
H17 -1.756 0.535 -0.858 0.000 0.000 0.000 4.6 -6.5 2.6 0.0
H18 -0.460 2.674 -1.452 0.000 0.000 0.000 -0.4 -0.1 0.7 0.0
H19 0.798 1.653 -2.172 0.000 0.000 0.000 2.5 -2.1 2.3 0.0

Sum of the work: 80.7 kJ/mol. Energy above the relaxed shape: 95.7 kJ/mol